**Calculated bond dissociation enthalpies (gas phase, 298.15 K, some bonds left out, from a machine-learned potential, ±0.5 kcal/mol)**

N#CCC=CCC1CC1

bond: radicals formed | bond dissociation enthalpy (kcal/mol)
C-C: [C]#N + [CH2]C=CCC1CC1 | 106.1
C-C: [CH2]C#N + [CH]=CCC1CC1 | 94.5
C-C: [CH]=CCC#N + [CH2]C1CC1 | 99.6
C-C: [CH2]C=CCC#N + [CH]1CC1 | 84.6
C-H: N#C[CH]C=CCC1CC1 + [H] | 80.9
C-H: N#CC[C]=CCC1CC1 + [H] | 110.6
C-H: N#CCC=[C]CC1CC1 + [H] | 109.0
C-H: N#CCC=C[CH]C1CC1 + [H] | 84.0
C-H: N#CCC=CC[C]1CC1 + [H] | 106.5
C-H: N#CCC=CCC1[CH]C1 + [H] | 108.9

N#CCC=CCCO

C-C: [C]#N + [CH2]C=CCCO | 106.1
C-C: [CH2]C#N + [CH]=CCCO | 94.3
C-C: [CH]=CCC#N + [CH2]CO | 103.3
C-C: [CH2]C=CCC#N + [CH2]O | 73.3
C-O: [CH2]CC=CCC#N + [OH] | 95.4
C-H: N#C[CH]C=CCCO + [H] | 82.0
C-H: N#CC[C]=CCCO + [H] | 110.8
C-H: N#CCC=[C]CCO + [H] | 109.3
C-H: N#CCC=C[CH]CO + [H] | 87.8
C-H: N#CCC=CC[CH]O + [H] | 95.7
O-H: N#CCC=CCC[O] + [H] | 105.9

N#CCC=CCF

C-C: [C]#N + [CH2]C=CCF | 106.1
C-C: [CH2]C#N + [CH]=CCF | 94.9
C-C: [CH]=CCC#N + [CH2]F | 103.7
C-F: [CH2]C=CCC#N + [F] | 97.9
C-H: N#C[CH]C=CCF + [H] | 81.6
C-H: N#CC[C]=CCF + [H] | 111.6
C-H: N#CCC=[C]CF + [H] | 111.7
C-H: N#CCC=C[CH]F + [H] | 86.1

N#CCC=C[N+](=O)[O-]

C-C: [C]#N + [CH2]C=C[N+](=O)[O-] | 102.2
C-C: [CH2]C#N + [CH]=C[N+](=O)[O-] | 95.1
C-H: N#C[CH]C=C[N+](=O)[O-] + [H] | 81.9
C-H: N#CC[C]=C[N+](=O)[O-] + [H] | 112.5
C-H: N#CCC=[C][N+](=O)[O-] + [H] | 118.5
C-N: [CH]=CCC#N + O=[N+][O-] | 70.7

N#CCCC=CBr

C-C: [C]#N + [CH2]CC=CBr | 121.1
C-C: [CH2]C#N + [CH2]C=CBr | 67.5
C-C: [CH2]CC#N + [CH]=CBr | 101.4
C-Br: [CH]=CCCC#N + [Br] | 80.4
C-H: N#C[CH]CC=CBr + [H] | 93.7
C-H: N#CC[CH]C=CBr + [H] | 87.0
C-H: N#CCC[C]=CBr + [H] | 107.5
C-H: N#CCCC=[C]Br + [H] | 109.2

NC(=O)C=CC[SiH3]

C-N: [NH2] + O=[C]C=CC[SiH3] | 97.5
C-C: N[C]=O + [CH]=CC[SiH3] | 100.4
C-C: [CH]=CC(N)=O + [CH2][SiH3] | 100.0
C-Si: [CH2]C=CC(N)=O + [SiH3] | 70.9
N-H: [NH]C(=O)C=CC[SiH3] + [H] | 111.4
C-H: NC(=O)[C]=CC[SiH3] + [H] | 110.0
C-H: NC(=O)C=[C]C[SiH3] + [H] | 106.9
Si-H: NC(=O)C=CC[SiH2] + [H] | 92.3

NC(=O)CC=CC(=O)O

C-N: [NH2] + O=[C]CC=CC(=O)O | 101.0
C-C: N[C]=O + [CH2]C=CC(=O)O | 71.7
C-C: [CH2]C(N)=O + [CH]=CC(=O)O | 100.7
C-C: [CH]=CCC(N)=O + O=[C]O | 106.9
C-O: NC(=O)CC=C[C]=O + [OH] | 110.5
N-H: [NH]C(=O)CC=CC(=O)O + [H] | 114.3
C-H: NC(=O)[CH]C=CC(=O)O + [H] | 83.0
C-H: NC(=O)C[C]=CC(=O)O + [H] | 108.1
C-H: NC(=O)CC=[C]C(=O)O + [H] | 111.7
O-H: NC(=O)CC=CC([O])=O + [H] | 111.0

NC(=O)CC=CC1CC1

C-N: [NH2] + O=[C]CC=CC1CC1 | 99.5
C-C: N[C]=O + [CH2]C=CC1CC1 | 71.6
C-C: [CH2]C(N)=O + [CH]=CC1CC1 | 97.9
C-C: [CH]=CCC(N)=O + [CH]1CC1 | 111.5
N-H: [NH]C(=O)CC=CC1CC1 + [H] | 113.7
C-H: NC(=O)[CH]C=CC1CC1 + [H] | 81.3
C-H: NC(=O)C[C]=CC1CC1 + [H] | 109.0
C-H: NC(=O)CC=[C]C1CC1 + [H] | 107.4
C-H: NC(=O)CC=C[C]1CC1 + [H] | 94.7
C-H: NC(=O)CC=CC1[CH]C1 + [H] | 109.2